Computed conformers of N[C@@H](CC1CCC1)c1ccc(F)cc1 (isolated molecules, atoms numbered as in the SMILES, hydrogens last, ±0.4 kJ/mol)

{"conformer": "1", "shape": "H15-N1-C2-C3 58°; N1-C2-C3-C4 -178°; C2-C3-C4-C5 171°; N1-C2-C8-C9 136°", "energy_above_the_lowest_kj_per_mol": 0.0}
{"conformer": "2", "shape": "H15-N1-C2-C3 60°; N1-C2-C3-C4 -178°; C2-C3-C4-C5 -78°; N1-C2-C8-C9 131°", "energy_above_the_lowest_kj_per_mol": 1.2}
{"conformer": "3", "shape": "H15-N1-C2-C3 -179°; N1-C2-C3-C4 -62°; C2-C3-C4-C5 -168°; N1-C2-C8-C9 -42°", "energy_above_the_lowest_kj_per_mol": 2.2}
{"conformer": "4", "shape": "H15-N1-C2-C3 -176°; N1-C2-C3-C4 -176°; C2-C3-C4-C5 170°; N1-C2-C8-C9 -59°", "energy_above_the_lowest_kj_per_mol": 3.7}
{"conformer": "5", "shape": "H15-N1-C2-C3 -174°; N1-C2-C3-C4 -175°; C2-C3-C4-C5 175°; N1-C2-C8-C9 124°", "energy_above_the_lowest_kj_per_mol": 5.0}